Computed reaction thermochemistry (isolated molecules, 298.15 K, ±0.03 eV)

reaction	type	ΔH (eV)
O=[N+]([O-])c1ccc(C2C=COC=C2)cc1 + hydrogen chloride, Cl = O=[N+]([O-])c1ccc(C2C=COCC2Cl)cc1	addition of hydrogen chloride to the C=C bond	-0.502
O=[N+]([O-])c1ccc(C2C=COC=C2)cc1 + water, O = O=[N+]([O-])c1ccc(C2C=COC(O)C2)cc1	addition of water to the C=C bond	-0.619
O=[N+]([O-])c1ccc(C2C=COC=C2)cc1 + 3 hydrogen, [H][H] = Nc1ccc(C2C=COC=C2)cc1 + 2 water, O	reduction of the nitro group with hydrogen	-4.718
O=[N+]([O-])c1ccc(C2C=COC=C2)cc1 + water, O = O=[N+]([O-])c1ccc(C2C=COCC2O)cc1	addition of water to the C=C bond	-0.326
N#CC(N)C(=O)NC[N+](=O)[O-] + water, O = N#CC(N)C(=O)O + NC[N+](=O)[O-]	hydrolysis of the C(=O)-N bond	0.277
N#CC(N)C(=O)NC[N+](=O)[O-] + chlorine, ClCl = N#CC(N)(Cl)C(=O)NC[N+](=O)[O-] + hydrogen chloride, Cl	chlorination of a saturated carbon	-1.066
N#CC(N)C(=O)NC[N+](=O)[O-] + methane, C = CC(N)C#N + O=CNC[N+](=O)[O-]	exchange of groups with methane	0.246
N#CC(N)C(=O)NC[N+](=O)[O-] + 3 hydrogen, [H][H] = N#CC(N)C(=O)NCN + 2 water, O	reduction of the nitro group with hydrogen	-4.651
CN(C)C1CCC(C(N)=O)C1 + water, O = CN(C)C1CCC(C(=O)O)C1 + ammonia, N	hydrolysis of the C(=O)-N bond	0.027
CN(C)C1CCC(C(N)=O)C1 + methane, C = CC1CCC(N(C)C)C1 + formamide, NC=O	exchange of groups with methane	0.372
CN(C)C1CCC(C(N)=O)C1 + chlorine, ClCl = CN(C)C1CC(C(N)=O)CC1Cl + hydrogen chloride, Cl	chlorination of a saturated carbon	-1.385
CN(C)C1CCC(C(N)=O)C1 + chlorine, ClCl = CN(C)C1CC(Cl)C(C(N)=O)C1 + hydrogen chloride, Cl	chlorination of a saturated carbon	-1.423
CN(C)C1=CC1CC(=O)O + bromine, BrBr = CN(C)C1(Br)C(Br)C1CC(=O)O	addition of bromine to the C=C bond	-2.093
CN(C)C1=CC1CC(=O)O + hydrogen bromide, Br = CN(C)C1(Br)CC1CC(=O)O	addition of hydrogen bromide to the C=C bond	-1.652
CN(C)C1=CC1CC(=O)O = CC1C=C1N(C)C + carbon dioxide, O=C=O	loss of carbon dioxide	-0.209
CN(C)C1=CC1CC(=O)O + methane, C = acetic acid, CC(=O)O + CC1C=C1N(C)C	exchange of groups with methane	0.185
CC(C)CNS(=O)(=O)CN + chlorine, ClCl = CC(C)(Cl)CNS(=O)(=O)CN + hydrogen chloride, Cl	chlorination of a saturated carbon	-1.480
CC(C)CNS(=O)(=O)CN + chlorine, ClCl = CC(C)CNS(=O)(=O)C(N)Cl + hydrogen chloride, Cl	chlorination of a saturated carbon	-1.189
CC(C)CNS(=O)(=O)CN + methane, C = propane, CCC + CCNS(=O)(=O)CN	exchange of groups with methane	0.207
O=C(O)c1coc(Br)n1 + chlorine, ClCl = O=C(O)c1nc(Br)oc1Cl + hydrogen chloride, Cl	chlorination of the aromatic ring	-1.026
O=C(O)c1coc(Br)n1 + nitric acid, O[N+](=O)[O-] = O=C(O)c1nc(Br)oc1[N+](=O)[O-] + water, O	nitration of the aromatic ring with nitric acid	-0.632
O=C(O)c1coc(Br)n1 + methylamine, CN = CNC(=O)c1coc(Br)n1 + water, O	condensation of the acid with methylamine	-0.492
O=C(O)c1coc(Br)n1 + methane, C = Cc1coc(Br)n1 + formic acid, O=CO	exchange of groups with methane	0.220
C#CCC=NCCC(=O)O + methane, C = C#CCC=NC + propionic acid, CCC(=O)O	exchange of groups with methane	0.201
C#CCC=NCCC(=O)O + hydrogen, [H][H] = C#CCCNCCC(=O)O	hydrogenation of the C=N bond	-0.925
C#CCC=NCCC(=O)O + chlorine, ClCl = C#CC(Cl)C=NCCC(=O)O + hydrogen chloride, Cl	chlorination of a saturated carbon	-1.093
C#CCC=NCCC(=O)O + methylamine, CN = C#CCC=NCCC(=O)NC + water, O	condensation of the acid with methylamine	-0.290
OCCC#Cc1c(F)ccnc1Br + chlorine, ClCl = OC(Cl)CC#Cc1c(F)ccnc1Br + hydrogen chloride, Cl	chlorination of a saturated carbon	-1.441
OCCC#Cc1c(F)ccnc1Br + chlorine, ClCl = OCC(Cl)C#Cc1c(F)ccnc1Br + hydrogen chloride, Cl	chlorination of a saturated carbon	-1.143
OCCC#Cc1c(F)ccnc1Br = C=CC#Cc1c(F)ccnc1Br + water, O	loss of water	0.380
OCCC#Cc1c(F)ccnc1Br + chlorine, ClCl = OCCC#Cc1c(F)cc(Cl)nc1Br + hydrogen chloride, Cl	chlorination of the aromatic ring	-1.224
O=C(OCBr)C(O)Cl + water, O = O=C(O)C(O)Cl + OCBr	hydrolysis of the C(=O)-O bond	0.017
O=C(OCBr)C(O)Cl + chlorine, ClCl = O=C(OC(Cl)Br)C(O)Cl + hydrogen chloride, Cl	chlorination of a saturated carbon	-1.035
O=C(OCBr)C(O)Cl + hydrogen chloride, Cl = O=C(OCCl)C(O)Cl + hydrogen bromide, Br	exchange of bromine for chlorine	0.061
O=C(OCBr)C(O)Cl + methane, C = CC(O)Cl + O=COCBr	exchange of groups with methane	0.244
CC(=O)NCC(C)(C)C + chlorine, ClCl = CC(=O)NC(Cl)C(C)(C)C + hydrogen chloride, Cl	chlorination of a saturated carbon	-1.338
CC(=O)NCC(C)(C)C + methane, C = isobutane, CC(C)C + CCNC(C)=O	exchange of groups with methane	0.248
CC(=O)NCC(C)(C)C + methane, C = ethane, CC + CC(C)(C)CNC=O	exchange of groups with methane	0.378
CC(=O)NCC(C)(C)C + chlorine, ClCl = CC(=O)NCC(C)(C)CCl + hydrogen chloride, Cl	chlorination of a saturated carbon	-1.291
CCCC(=O)C(C)=O + methane, C = ethane, CC + CCCC(=O)C=O	exchange of groups with methane	0.474
CCCC(=O)C(C)=O + methylamine, CN = CCCC(=O)C(C)=NC + water, O	imine formation with methylamine	-0.182
CCCC(=O)C(C)=O + methylamine, CN = CCCC(=NC)C(C)=O + water, O	imine formation with methylamine	-0.166
CCCC(=O)C(C)=O + methanol, CO = CCCC(O)(OC)C(C)=O	addition of methanol to the carbonyl group	-0.514
COc1cnc(C(C)(C)C)cn1 + chlorine, ClCl = COc1cnc(C(C)(C)C)c(Cl)n1 + hydrogen chloride, Cl	chlorination of the aromatic ring	-1.151
COc1cnc(C(C)(C)C)cn1 + chlorine, ClCl = CC(C)(C)c1cnc(OCCl)cn1 + hydrogen chloride, Cl	chlorination of a saturated carbon	-1.263
COc1cnc(C(C)(C)C)cn1 + chlorine, ClCl = COc1cnc(C(C)(C)CCl)cn1 + hydrogen chloride, Cl	chlorination of a saturated carbon	-1.268